Bracelet cut from silicon carbide, C47H112Si40, heated, 1.5 ps at each temperature, computed

temperature (K)  bonds left from before heating  pieces  outcome
300              100%                            1       holds its shape
700              100%                            1       holds its shape
1100             100%                            1       holds its shape
1600             100%                            1       holds its shape
2200             100%                            1       holds its shape


Cactus cut from potassium bromide, K22Br22, heated, 1.5 ps at each temperature

temperature (K)	bonds left from before heating	pieces	outcome
300	100%	1	holds its shape
700	91%	1	bends but holds
1100	85%	1	bends but holds
1600	63%	1	loses its order
2200	44%	1	loses its order


Elephant cut from zinc sulfide, Zn27S27, heated, 1.5 ps at each temperature

temperature (K),bonds left from before heating,pieces,outcome
300,96%,1,bends but holds
700,89%,1,bends but holds
1100,82%,1,rearranges
1600,85%,1,bends but holds
2200,78%,1,rearranges


Gate cut from calcium oxide, Ca20O20

Root-mean-square spreads of the atoms along three axes (Å): as cut 5.9 × 2.6 × 1.1, relaxed 4.7 × 1.8 × 1.1

Energy released: 25.1 eV, ±2%

As cut (Å):
Ca (-9.36, -2.32, 7.04); O (-9.40, -0.01, 7.06); O (-7.07, -2.35, 7.05); O (-7.03, -0.01, 0.00); Ca (-7.03, -0.02, 2.38); O (-7.02, 0.04, 4.66); Ca (-7.06, 0.01, 7.06); O (-4.70, -2.35, -0.00); Ca (-4.70, -2.36, 2.36); O (-4.73, -2.38, 4.69); Ca (-4.68, -2.35, 7.05); Ca (-4.70, 0.01, -0.01); O (-4.69, 0.01, 2.37); Ca (-4.70, 0.00, 4.71); O (-4.70, 0.03, 7.10); O (-2.37, -2.40, 7.03); O (-2.36, -0.03, 4.70); Ca (-2.32, -0.02, 7.06); Ca (-0.00, -2.33, 7.06); Ca (0.00, 0.01, 4.71); O (-0.02, -0.03, 7.04); O (2.31, -2.36, 7.01); O (2.35, 0.03, 4.69); Ca (2.32, -0.01, 7.02); Ca (4.71, -2.37, 7.04); Ca (4.72, 0.00, -0.02); O (4.70, -0.01, 2.34); Ca (4.67, 0.02, 4.69); O (4.68, 0.02, 7.08); Ca (7.03, -2.32, 0.00); O (7.10, -2.33, 2.35); Ca (7.05, -2.36, 4.71); O (7.07, -2.36, 7.03); O (7.05, -0.00, -0.03); Ca (7.03, 0.00, 2.39); O (7.10, -0.00, 4.70); Ca (7.03, 0.00, 7.04); Ca (9.40, -2.34, 7.05); Ca (9.41, -0.02, 4.69); O (9.37, 0.03, 7.05)

Relaxed (Å):
Ca (-5.14, -1.69, 6.18); O (-7.31, -2.63, 6.21); O (-5.04, -2.71, 4.04); O (-4.68, 1.34, 2.36); Ca (-4.80, -0.82, 2.62); O (-7.01, -0.57, 3.10); Ca (-7.20, -2.45, 3.94); O (-0.08, 1.31, 2.63); Ca (-0.41, -0.78, 3.43); O (-0.56, -2.89, 4.47); Ca (-2.82, -2.75, 4.30); Ca (-2.55, 1.62, 2.59); O (-2.62, -0.72, 3.29); Ca (-6.19, 1.31, 3.91); O (-5.10, 0.33, 5.50); O (-2.90, -1.83, 6.33); O (-2.27, 2.38, 4.59); Ca (-2.89, 0.45, 5.47); Ca (-0.70, -1.93, 6.53); Ca (-0.17, 2.23, 4.71); O (-0.36, 0.10, 5.64); O (1.67, -2.17, 6.65); O (2.17, 1.97, 4.84); Ca (1.84, -0.07, 5.78); Ca (3.81, -2.40, 6.81); Ca (2.12, 1.09, 2.69); O (4.36, 0.89, 3.00); Ca (4.28, 1.79, 4.89); O (4.40, -0.30, 5.91); Ca (1.61, -3.08, 4.54); O (3.88, -3.32, 4.76); Ca (5.87, -3.92, 4.83); O (6.15, -2.98, 6.89); O (2.00, -1.04, 3.62); Ca (4.28, -1.22, 3.60); O (6.62, -2.02, 3.98); Ca (6.53, -0.93, 5.97); Ca (8.23, -3.22, 7.28); Ca (8.72, -2.06, 4.04); O (8.71, -1.57, 6.08)


Ladder cut from copper, Cu52

Root-mean-square spreads of the atoms along three axes (Å): as cut 5.4 × 3.3 × 0.9, relaxed 3.1 × 2.5 × 1.6

Energy released: 26.1 eV, error not measured

As cut (Å):
Cu (-3.60, -1.79, 1.80); Cu (-3.60, -1.80, 5.38); Cu (-3.60, -1.82, 8.97); Cu (-3.60, -1.80, 12.59); Cu (-3.60, -1.80, 16.14); Cu (-3.59, 0.00, -0.03); Cu (-3.60, 0.02, 3.60); Cu (-3.62, 0.02, 7.16); Cu (-3.57, 0.00, 10.80); Cu (-3.59, -0.00, 14.37); Cu (-3.61, 0.00, 17.94); Cu (-1.79, -1.82, 3.58); Cu (-1.79, -1.79, 7.21); Cu (-1.84, -1.81, 10.80); Cu (-1.80, 0.01, 1.81); Cu (-1.82, 0.04, 9.00); Cu (-1.76, 0.03, 12.56); Cu (-1.81, 0.01, 16.15); Cu (0.01, -1.79, 12.54); Cu (-0.03, -1.78, 16.18); Cu (-0.05, 0.01, 3.60); Cu (0.01, 0.04, 7.21); Cu (0.02, 0.01, 10.81); Cu (1.79, -1.80, 3.58); Cu (1.82, -1.80, 7.18); Cu (1.81, -1.79, 10.81); Cu (1.78, 0.01, 1.81); Cu (1.77, 0.03, 8.99); Cu (1.79, 0.02, 12.56); Cu (1.77, 0.00, 16.15); Cu (3.60, -1.79, 1.80); Cu (3.58, -1.79, 5.41); Cu (3.58, -1.80, 8.96); Cu (3.58, -1.81, 12.59); Cu (3.55, -1.78, 16.19); Cu (3.61, -1.80, 19.77); Cu (3.60, -0.03, -0.03); Cu (3.61, 0.05, 3.63); Cu (3.55, 0.05, 7.19); Cu (3.64, 0.00, 10.76); Cu (3.60, -0.04, 14.41); Cu (3.62, 0.00, 17.95); Cu (5.36, -1.79, 3.57); Cu (5.41, -1.78, 7.19); Cu (5.39, -1.79, 10.78); Cu (5.42, -1.78, 14.38); Cu (5.44, -1.82, 17.97); Cu (5.41, 0.02, 1.76); Cu (5.38, 0.00, 5.41); Cu (5.41, -0.01, 8.99); Cu (5.39, 0.01, 12.56); Cu (5.38, -0.00, 16.14)

Relaxed (Å):
Cu -2.96 -2.50 5.39
Cu -3.22 -1.33 7.50
Cu -2.87 0.21 9.41
Cu -2.00 -2.77 12.05
Cu 0.01 -3.73 13.05
Cu 0.74 0.44 4.57
Cu -1.48 -0.53 5.54
Cu -2.65 1.09 7.04
Cu -3.69 -1.32 11.07
Cu -2.87 -1.02 13.45
Cu -1.72 -2.95 14.57
Cu -1.23 -2.72 7.10
Cu -1.01 -0.42 7.90
Cu -1.83 -2.06 9.59
Cu -0.62 -2.64 4.77
Cu -1.20 1.87 8.89
Cu -1.58 -0.22 11.49
Cu -0.45 -1.32 13.48
Cu 0.14 -2.25 11.06
Cu 0.97 -2.50 14.99
Cu 0.98 -1.00 6.42
Cu -0.19 1.41 6.62
Cu 0.07 2.11 11.02
Cu 1.11 -3.37 6.39
Cu 0.55 -2.20 8.65
Cu 0.21 0.00 9.83
Cu 1.54 -1.90 4.16
Cu 1.16 2.13 8.59
Cu 0.81 0.06 12.08
Cu 1.76 -0.22 14.32
Cu 3.32 -2.52 5.65
Cu 2.82 -2.57 7.99
Cu 2.15 -0.18 8.45
Cu 2.37 -1.66 10.35
Cu 1.93 -2.24 12.78
Cu 3.87 -1.51 14.15
Cu 3.86 -1.86 3.39
Cu 3.13 -0.19 4.96
Cu 2.25 1.29 6.54
Cu 2.33 1.31 10.50
Cu 2.09 1.96 12.86
Cu 4.02 0.99 14.10
Cu 5.17 -2.77 7.11
Cu 4.68 -2.31 9.41
Cu 4.37 -0.07 10.08
Cu 3.17 -0.18 12.25
Cu 4.25 -2.28 11.78
Cu 5.33 -1.17 5.24
Cu 4.21 -0.51 7.31
Cu 3.69 1.71 8.51
Cu 4.40 1.84 11.70
Cu 5.50 -0.27 12.49


Octopus cut from germanium, Ge33H36, heated, 1.5 ps at each temperature

| temperature (K) | bonds left from before heating | pieces | outcome |
| --- | --- | --- | --- |
| 300 | 100% | 1 | holds its shape |
| 700 | 100% | 1 | holds its shape |
| 1100 | 100% | 1 | holds its shape |
| 1600 | 100% | 1 | holds its shape |
| 2200 | 100% | 1 | holds its shape |